Torsional energies, calculated (gas phase, the rest relaxed at each angle, atoms numbered as in the SMILES, hydrogens last, ±0.4 kJ/mol)

FCC=C=Cc1ccccc1

C4-C5-C6-C7 angle (degrees)  torsional energy (kJ/mol)
-120                         13
-60                          13
0                            0
60                           13
120                          13
180                          0

N#Cc1ccc([C@@H]2COC(=O)C2)cc1

C5-C6-C7-C8 angle (degrees)  torsional energy (kJ/mol)
-120                         0
-60                          3
0                            5
60                           0
120                          3
180                          5